Conformers, computed (gas phase, atoms numbered as in the SMILES, hydrogens last, from a machine-learned potential, ±0.4 kJ/mol)

CN(/C=C\C(F)F)CC(F)F

conformer: shape, energy above the lowest (kJ/mol)
- 1: C1-N2-C3-C4 -3°; C3-C4-C5-F6 91°; C1-N2-C8-C9 81°; N2-C8-C9-F10 -64°, 0.00
- 2: C1-N2-C3-C4 174°; C3-C4-C5-F6 47°; C1-N2-C8-C9 91°; N2-C8-C9-F10 -180°, 0.36
- 3: C1-N2-C3-C4 -175°; C3-C4-C5-F6 54°; C1-N2-C8-C9 80°; N2-C8-C9-F10 179°, 0.47
- 4: C1-N2-C3-C4 -2°; C3-C4-C5-F6 -77°; C1-N2-C8-C9 78°; N2-C8-C9-F10 177°, 3.42
- 5: C1-N2-C3-C4 -173°; C3-C4-C5-F6 72°; C1-N2-C8-C9 77°; N2-C8-C9-F10 -66°, 5.30

CN(/C=C/C(F)F)COC(F)(F)F

- 1: C1-N2-C3-C4 8°; C3-C4-C5-F6 -119°; C1-N2-C8-O9 70°; N2-C8-O9-C10 -172°; C8-O9-C10-F11 -58°, 0.00
- 2: C1-N2-C3-C4 9°; C3-C4-C5-F6 121°; C1-N2-C8-O9 70°; N2-C8-O9-C10 -170°; C8-O9-C10-F11 -178°, 3.63
- 3: C1-N2-C3-C4 9°; C3-C4-C5-F6 124°; C1-N2-C8-O9 69°; N2-C8-O9-C10 129°; C8-O9-C10-F11 -59°, 5.47
- 4: C1-N2-C3-C4 -151°; C3-C4-C5-F6 -126°; C1-N2-C8-O9 74°; N2-C8-O9-C10 172°; C8-O9-C10-F11 58°, 5.97
- 5: C1-N2-C3-C4 -148°; C3-C4-C5-F6 -126°; C1-N2-C8-O9 75°; N2-C8-O9-C10 -136°; C8-O9-C10-F11 -58°, 6.85

CN(/C=C\C(F)F)COC(F)(F)F

- 1: C1-N2-C3-C4 -153°; C3-C4-C5-F6 -86°; C1-N2-C8-O9 75°; N2-C8-O9-C10 -125°; C8-O9-C10-F11 60°, 0.00
- 2: C1-N2-C3-C4 -153°; C3-C4-C5-F6 -86°; C1-N2-C8-O9 73°; N2-C8-O9-C10 -153°; C8-O9-C10-F11 -176°, 0.48
- 3: C1-N2-C3-C4 154°; C3-C4-C5-F6 85°; C1-N2-C8-O9 -73°; N2-C8-O9-C10 170°; C8-O9-C10-F11 58°, 0.71
- 4: C1-N2-C3-C4 8°; C3-C4-C5-F6 82°; C1-N2-C8-O9 73°; N2-C8-O9-C10 -175°; C8-O9-C10-F11 -58°, 1.26
- 5: C1-N2-C3-C4 20°; C3-C4-C5-F6 146°; C1-N2-C8-O9 72°; N2-C8-O9-C10 -167°; C8-O9-C10-F11 -56°, 4.95

CN(/C=C/C(F)F)COc1ccccc1

- 1: C1-N2-C3-C4 7°; C3-C4-C5-F6 -123°; C1-N2-C8-O9 66°; N2-C8-O9-C10 72°; C8-O9-C10-C11 -104°, 0.00
- 2: C1-N2-C3-C4 9°; C3-C4-C5-F6 125°; C1-N2-C8-O9 70°; N2-C8-O9-C10 -177°; C8-O9-C10-C11 177°, 0.13
- 3: C1-N2-C3-C4 8°; C3-C4-C5-F6 0°; C1-N2-C8-O9 70°; N2-C8-O9-C10 -177°; C8-O9-C10-C11 177°, 3.50
- 4: C1-N2-C3-C4 -10°; C3-C4-C5-F6 -4°; C1-N2-C8-O9 -69°; N2-C8-O9-C10 180°; C8-O9-C10-C11 180°, 4.45
- 5: C1-N2-C3-C4 10°; C3-C4-C5-F6 124°; C1-N2-C8-O9 68°; N2-C8-O9-C10 -176°; C8-O9-C10-C11 177°, 4.45

CN(/C=C/C(F)F)Cc1ccc([N+](=O)[O-])cc1

- 1: C1-N2-C3-C4 5°; C3-C4-C5-F6 123°; C1-N2-C8-C9 60°; N2-C8-C9-C10 48°; C11-C12-N13-O14 2°, 0.00
- 2: C1-N2-C3-C4 8°; C3-C4-C5-F6 122°; C1-N2-C8-C9 -69°; N2-C8-C9-C10 146°; C11-C12-N13-O14 -179°, 0.31
- 3: C1-N2-C3-C4 7°; C3-C4-C5-F6 125°; C1-N2-C8-C9 60°; N2-C8-C9-C10 57°; C11-C12-N13-O14 1°, 3.06
- 4: C1-N2-C3-C4 -9°; C3-C4-C5-F6 -124°; C1-N2-C8-C9 67°; N2-C8-C9-C10 -141°; C11-C12-N13-O14 179°, 3.57
- 5: C1-N2-C3-C4 7°; C3-C4-C5-F6 124°; C1-N2-C8-C9 64°; N2-C8-C9-C10 74°; C11-C12-N13-O14 2°, 3.59

CN(/C=C\C(F)F)Cc1ccc([N+](=O)[O-])cc1

- 1: C1-N2-C3-C4 -167°; C3-C4-C5-F6 -84°; C1-N2-C8-C9 80°; N2-C8-C9-C10 13°; C11-C12-N13-O14 178°, 0.00
- 2: C1-N2-C3-C4 -2°; C3-C4-C5-F6 -88°; C1-N2-C8-C9 -65°; N2-C8-C9-C10 -42°; C11-C12-N13-O14 0°, 0.92
- 3: C1-N2-C3-C4 2°; C3-C4-C5-F6 90°; C1-N2-C8-C9 65°; N2-C8-C9-C10 -131°; C11-C12-N13-O14 -179°, 1.06
- 4: C1-N2-C3-C4 -9°; C3-C4-C5-F6 161°; C1-N2-C8-C9 68°; N2-C8-C9-C10 34°; C11-C12-N13-O14 178°, 2.37